Computed electron affinities of radicals (gas phase, 298.15 K, from a machine-learned potential, ±1.8 kJ/mol):

{"radical": "NC[C](C=O)CS", "anion": "NC[C-](C=O)CS", "electron_affinity_kj_per_mol": 205.2}
{"radical": "NCC(C=O)C[S]", "anion": "NCC(C=O)C[S-]", "electron_affinity_kj_per_mol": 236.4}